Reaction energies, calculated (gas phase, 298.15 K, ±0.03 eV)

reaction: type | heat of reaction (eV)
CCNC(=O)OCCN + O = CCN + NCCOC(=O)O: hydrolysis of the C(=O)-N bond | 0.371
CCNC(=O)OCCN + ClCl = CC(Cl)NC(=O)OCCN + Cl: chlorination of a saturated carbon | -1.403
CCNC(=O)OCCN + C = CC + CNC(=O)OCCN: exchange of groups with methane | 0.202
CCNC(=O)OCCN + ClCl = CCNC(=O)OC(Cl)CN + Cl: chlorination of a saturated carbon | -1.400
CCNC(=O)OCCN + O = CCNC(=O)O + NCCO: hydrolysis of the C(=O)-O bond | 0.077
CCNC(=O)OCCN + C = CCN + CCNC(=O)OC: exchange of groups with methane | 0.241
CSc1cocc1Cl + ClCl = ClCSc1cocc1Cl + Cl: chlorination of a saturated carbon | -1.175
CSc1cocc1Cl + O[N+](=O)[O-] = CSc1coc([N+](=O)[O-])c1Cl + O: nitration of the aromatic ring with nitric acid | -0.958
CSc1cocc1Cl + ClCl = CSc1coc(Cl)c1Cl + Cl: chlorination of the aromatic ring | -1.127
CSc1cocc1Cl + ClCl = CSc1c(Cl)coc1Cl + Cl: chlorination of the aromatic ring | -1.133
CSc1cocc1Cl + O[N+](=O)[O-] = CSc1c(Cl)coc1[N+](=O)[O-] + O: nitration of the aromatic ring with nitric acid | -0.954
CSc1cocc1Cl + OO = CS(=O)c1cocc1Cl + O: oxidation of the sulfur atom with hydrogen peroxide | -2.118